Electron affinities of radicals, calculated (gas phase, 298.15 K, ±2 kJ/mol)

radical: anion, electron affinity (kJ/mol)
- [CH2]C(=O)NCC(CCF)N(C)C: [CH2-]C(=O)NCC(CCF)N(C)C, 167
- [CH2]C(=O)NCC#CCCc1ccccc1: [CH2-]C(=O)NCC#CCCc1ccccc1, 176
- C=C(C)C=C=C[CH]C#N: C=C(C)C=C=C[CH-]C#N, 184
- CCCOC(=O)[C](O)C(F)(F)F: CCCOC(=O)[C-](O)C(F)(F)F, 199
- [CH2]C(=O)Nc1cc(-c2ccccc2)cc(F)n1: [CH2-]C(=O)Nc1cc(-c2ccccc2)cc(F)n1, 218
- Oc1ccnc([S])c1: Oc1ccnc([S-])c1, 258
- CC(=O)[N]CC(CCF)N(C)C: CC(=O)[N-]CC(CCF)N(C)C, 280
- CC(=O)[N]CC#CCCc1ccccc1: CC(=O)[N-]CC#CCCc1ccccc1, 291
- CCCOC(=O)C([O])C(F)(F)F: CCCOC(=O)C([O-])C(F)(F)F, 300
- CC(=O)[N]c1cc(-c2ccccc2)cc(F)n1: CC(=O)[N-]c1cc(-c2ccccc2)cc(F)n1, 300
- [O]c1ccnc(S)c1: [O-]c1ccnc(S)c1, 310